**Geometry (calculated, gas phase, Å, at the energy minimum)**

30
C10H17FOS
H 0.8560 0.9764 -2.2554
C -0.4358 -0.7364 -2.3426
H -0.1521 0.0648 2.6492
H -0.5825 -2.2687 2.9113
H -1.2971 -0.1151 -2.6052
C 0.6002 0.1261 -1.6221
H -1.6944 -2.4656 -2.0071
C -1.4251 -1.3572 -0.1689
H -0.0930 -2.6001 -1.2888
C -0.3313 -0.5996 0.5719
F 2.2398 0.6397 0.8228
H 0.7253 1.7908 1.4429
O 2.5044 3.4315 0.5665
C -0.9153 -1.9081 -1.4860
C -1.3949 -1.6968 2.4675
H 0.5281 -1.2721 0.6706
H -1.7236 0.3647 1.8961
H -0.7639 1.2608 -0.3963
H -0.0165 -1.1038 -3.2800
H -2.2501 -0.6671 -0.3734
S -2.0195 -2.6096 1.0080
C 0.1085 0.6102 -0.2518
C 1.1356 1.4443 0.4931
H -2.1927 -1.5966 3.1987
H 3.2238 2.8733 0.8699
H 1.5176 -0.4496 -1.4740
H 0.8486 3.2699 -0.5759
H 2.2172 2.3008 -1.1452
C 1.6761 2.6366 -0.2580
C -0.8933 -0.3434 1.9622
SMILES: OC[C@H](F)[C@H]1CCC[C@H]2SCC[C@H]12

30
C10H17FOS
H -0.6294 3.3907 0.9048
H -0.3718 0.6380 -3.3862
H 1.4190 -1.7853 0.0876
C -0.0217 1.6294 2.0231
H 0.9661 1.7718 -3.1635
H -1.1836 -0.7261 1.2471
H -1.4011 -2.9272 0.0789
H 1.5122 0.8663 -1.0102
C -0.5011 0.2231 -0.5415
C -1.0106 1.6478 -0.2871
H 1.0302 -0.5837 -1.8837
C 0.1657 1.2401 -2.6559
C -0.2171 -0.5351 0.7658
C 0.4129 -1.8892 0.4991
F 0.5706 -2.5552 1.7271
S -0.9946 2.4498 -1.9259
H 0.8165 2.6126 0.3051
H 0.4157 -4.4037 0.3385
H 1.6273 0.4354 1.3295
H -1.0047 1.4719 2.4779
C 0.6264 0.2802 1.7445
H 0.7502 -0.2883 2.6648
H 0.5724 2.1955 2.7413
C -0.4083 -2.8128 -0.3694
C -0.1712 2.4172 0.7284
H -0.5280 -2.3889 -1.3642
C 0.6744 0.3761 -1.5072
H -2.0477 1.6148 0.0510
H -1.2943 -0.3030 -1.0810
O 0.2256 -4.0622 -0.5387
SMILES: OC[C@H](F)[C@H]1CCC[C@H]2SCC[C@@H]12

30
C10H17FOS
C -0.1684 -1.5063 -1.3118
H -2.6182 -2.2356 -1.8203
C -1.0735 1.3646 1.1405
H -2.1375 1.1275 1.1682
H -0.8850 3.4270 1.8463
H 0.5345 -2.5095 1.0647
C 1.9629 -0.8881 0.9002
C -0.3859 0.6591 -0.0258
F -0.2678 -2.9004 -1.1592
H 2.3660 -1.2204 -0.0602
C 1.0337 1.2388 -0.0784
H -1.4454 -1.1645 0.3257
H 1.6404 0.9512 1.9627
O -2.4912 -1.3052 -2.0206
H 2.9693 1.0378 0.8307
H -1.0222 -0.0939 -2.6890
H 1.4668 1.1035 -1.0718
S 0.8070 3.0326 0.1669
H 2.6221 -1.2967 1.6669
H -0.6364 1.0545 2.0900
C 0.5474 -1.4213 1.0955
C -0.4295 -0.8741 0.0490
H -1.5896 3.2635 0.2321
H -0.9090 0.9884 -0.9266
H -0.9069 -1.7483 -3.2851
H 0.1983 -1.1305 2.0895
C 1.9656 0.6345 0.9692
H 0.8475 -1.3073 -1.6612
C -0.8518 2.8574 0.9212
C -1.1431 -1.1382 -2.4094
SMILES: OC[C@H](F)[C@H]1CCC[C@@H]2SCC[C@H]12

8
C2H3NO2
H -0.9744 1.2788 1.0304
O -0.2566 -2.9713 0.4159
C 0.1937 -0.7182 -0.1606
H 1.1975 1.0838 0.1963
O -0.8498 1.4317 0.0916
N -0.0423 -1.8155 0.1395
C 0.3041 0.7420 -0.3290
H 0.4280 0.9688 -1.3842
SMILES: [O-][N+]#CCO

27
C9H15NO2
C -2.9555 -2.5599 0.0072
O -4.0182 -3.0685 -0.2931
O -0.2063 -0.5838 0.7699
H 1.5053 1.0667 1.7262
C 1.8559 1.3467 0.7308
C -1.8800 -2.2530 -1.0343
H 3.4247 2.6463 1.4643
C -1.3706 0.2380 -1.1305
C 2.5530 2.6988 0.8127
H 2.3394 -0.7017 0.1922
H -1.7668 -1.6848 1.4250
H -2.7972 -0.7137 -2.2994
N -2.6149 -2.2052 1.2670
C 0.6401 1.4404 -0.1791
H -3.3101 -2.2904 1.9853
H 0.0391 2.3242 0.0656
H -0.8935 -2.3987 -0.6016
C -2.0447 -0.8503 -1.5319
H 0.9449 1.5749 -1.2221
H 3.6787 0.1932 0.9078
H 3.1943 0.5265 -0.7536
C 2.8207 0.2732 0.2411
H 1.8861 3.4689 1.2009
C -0.3051 0.2635 -0.1043
H -2.0378 -2.9505 -1.8527
H 2.8947 3.0164 -0.1746
H -1.5764 1.1828 -1.6187
SMILES: CC(C)CC(=O)/C=C\CC(N)=O

34
C15H12F3NO3
H -1.5576 3.0536 -3.5216
C -0.7983 1.0543 -3.0296
H -2.7485 1.7996 -3.9443
O -0.6523 0.5487 -0.5339
C -2.2309 1.9887 -1.7684
H -0.1148 2.3463 -1.4043
C 1.8243 -1.6408 1.0260
C -0.2195 -1.5162 2.9738
H -1.0075 -1.4481 3.7092
C 1.8630 -2.4479 2.1890
C 2.9554 -3.3366 2.3585
H 0.1257 1.1761 -3.5825
C 3.8895 -2.6980 0.3889
N 3.9403 -3.4728 1.5053
C -0.7982 1.5140 -1.5637
H 2.9884 -3.9536 3.2504
H -1.1124 -0.0433 1.6757
F -3.3919 4.3605 0.4901
C -0.2801 -0.7170 1.8155
F -4.0600 2.3224 0.2848
O 1.5390 0.5189 -0.9988
C 0.7112 -0.7604 0.8582
H 4.7107 -2.8287 -0.3023
F -2.0479 2.7277 0.9061
H -1.1496 0.0271 -3.1075
C 0.8361 -2.3690 3.1570
H -2.9413 1.1983 -1.5284
C -1.9447 2.0691 -3.2679
C 0.6172 0.1483 -0.3139
C -3.0278 3.1539 0.0995
O -2.6446 3.2214 -1.1817
H 0.9005 -2.9917 4.0395
C 2.8941 -1.7979 0.1105
H 2.9324 -1.2071 -0.7890
SMILES: O=C(O[C@H]1CC[C@@H]1OC(F)(F)F)c1cccc2cnccc12